**Calculated isomers (gas phase, 298.15 K)**

**C15H22N8O (±0.3 kcal/mol)**

isomer,relative enthalpy (kcal/mol)
Cn1nnnc1N[C@H]1CNC[C@@H](CCc2cccc(C(N)=O)n2)C1,5.1
Cn1nnnc1N[C@H]1CNC[C@H](CCc2cccc(C(N)=O)n2)C1,0.0

**C13H24N4O4S (±0.3 kcal/mol)**

isomer,relative enthalpy (kcal/mol)
COC(=O)[C@H]1[C@H]2CC[C@@H](N)N[C@H]2C[C@@](NO)(SC)[C@@H]1/C=N/O,8.2
COC(=O)[C@H]1[C@H]2CC[C@@H](N)N[C@H]2C[C@@](NO)(SC)[C@H]1/C=N\O,6.7
COC(=O)[C@H]1[C@H]2CC[C@H](N)N[C@H]2C[C@](NO)(SC)[C@H]1/C=N\O,6.7
COC(=O)[C@H]1[C@H]2CC[C@H](N)N[C@@H]2C[C@](NO)(SC)[C@H]1/C=N\O,0.0

**C11H19NO5S2 (±0.8 kcal/mol)**

isomer,relative enthalpy (kcal/mol)
CO[C@H]1C[C@H]2SCC[C@H](S(C)(=O)=O)[C@@]2(C)[C@@H]1[N+](=O)[O-],57.6
CC(=O)NCOCS(=O)(=O)[C@]12CCCS[C@H]1OCC2,0.0